**Computed vibrations (isolated molecules, harmonic)**

C1CC[C@]23SCC[C@@H]2CCC[C@@H]3NC1, C12H21NS:

Harmonic vibrations (cm^-1): 73, 99, 142, 161, 198, 239, 250, 294, 322, 333, 353, 378, 393, 424, 460, 470, 509, 513, 561, 581, 649, 689, 706, 800, 814, 824, 842, 867, 895, 909, 937, 946, 964, 983, 986, 1002, 1007, 1043, 1073, 1082, 1108, 1114, 1134, 1138, 1155, 1164, 1191, 1200, 1213, 1236, 1252, 1267, 1284, 1290, 1299, 1316, 1321, 1345, 1352, 1357, 1371, 1379, 1383, 1386, 1390, 1401, 1410, 1416, 1475, 1482, 1493, 1494, 1496, 1500, 1507, 1510, 1513, 1537, 2977, 2999, 3000, 3016, 3028, 3029, 3033, 3034, 3038, 3051, 3053, 3065, 3071, 3075, 3076, 3085, 3092, 3095, 3097, 3125, 3526
Zero-point energy: 200.4 kcal/mol
Entropy at 298.15 K (vibrations below 60 cm^-1 counted as 60): 452.1 J/(mol K)
Rotational constants (GHz): 0.815, 0.657, 0.471

CCc1coc(C(C)(C)C)n1, C9H15NO:

Harmonic vibrations (cm^-1): 26, 67, 110, 145, 178, 218, 223, 273, 276, 292, 328, 331, 362, 400, 449, 498, 575, 656, 701, 763, 772, 799, 851, 954, 960, 964, 970, 970, 1016, 1055, 1056, 1084, 1102, 1132, 1174, 1249, 1254, 1266, 1278, 1328, 1370, 1377, 1399, 1406, 1413, 1432, 1483, 1488, 1491, 1495, 1504, 1506, 1510, 1516, 1525, 1615, 1652, 3034, 3036, 3043, 3043, 3044, 3087, 3112, 3114, 3120, 3122, 3122, 3126, 3132, 3134, 3296
Zero-point energy: 142.7 kcal/mol
Entropy at 298.15 K (vibrations below 60 cm^-1 counted as 60): 444.9 J/(mol K)
Rotational constants (GHz): 2.209, 0.663, 0.592

C#CC[C@H](C=C)C[C@H](C=C)Cc1ccccc1, C17H20:

Harmonic vibrations (cm^-1): 7, 29, 47, 56, 71, 83, 93, 130, 146, 190, 216, 239, 259, 305, 316, 347, 355, 375, 411, 459, 482, 510, 519, 546, 591, 628, 640, 645, 677, 711, 712, 761, 800, 823, 842, 860, 905, 930, 932, 933, 935, 964, 971, 988, 1005, 1018, 1020, 1023, 1029, 1049, 1053, 1070, 1090, 1107, 1141, 1162, 1173, 1198, 1202, 1231, 1235, 1265, 1293, 1310, 1320, 1324, 1327, 1341, 1349, 1361, 1373, 1399, 1409, 1458, 1462, 1485, 1486, 1491, 1493, 1532, 1631, 1653, 1688, 1691, 2172, 3009, 3027, 3030, 3037, 3050, 3075, 3080, 3101, 3132, 3132, 3139, 3153, 3166, 3169, 3184, 3193, 3206, 3230, 3238, 3462
Zero-point energy: 199.2 kcal/mol
Entropy at 298.15 K (vibrations below 60 cm^-1 counted as 60): 561.9 J/(mol K)
Rotational constants (GHz): 0.734, 0.264, 0.254

CO[C@H]1CCC[C@@H]1COc1ccc(CCO)c(C(=O)O)c1, C16H22O5:

Harmonic vibrations (cm^-1): 20, 23, 31, 37, 61, 87, 91, 104, 121, 132, 157, 173, 199, 208, 212, 220, 232, 276, 307, 330, 339, 362, 413, 434, 437, 452, 468, 511, 528, 554, 573, 607, 617, 664, 691, 722, 751, 764, 805, 831, 845, 864, 888, 898, 912, 924, 930, 946, 964, 973, 977, 1002, 1036, 1054, 1073, 1081, 1095, 1096, 1133, 1137, 1144, 1163, 1188, 1193, 1195, 1198, 1216, 1227, 1235, 1249, 1260, 1266, 1282, 1294, 1305, 1311, 1322, 1335, 1344, 1347, 1353, 1374, 1378, 1382, 1408, 1420, 1442, 1456, 1482, 1484, 1484, 1495, 1500, 1510, 1516, 1518, 1529, 1542, 1620, 1662, 1786, 2990, 3002, 3007, 3020, 3020, 3039, 3043, 3056, 3059, 3063, 3072, 3085, 3102, 3113, 3123, 3133, 3138, 3191, 3218, 3224, 3779, 3861
Zero-point energy: 228.9 kcal/mol
Entropy at 298.15 K (vibrations below 60 cm^-1 counted as 60): 629.7 J/(mol K)
Rotational constants (GHz): 0.584, 0.129, 0.114